Conformers (computed, gas phase, atoms numbered as in the SMILES, hydrogens last, machine-learned potential, ±0.1 kcal/mol):

F[C@H]1CC[C@H]2CCCN[C@H]2C1:

| conformer | shape | energy above the lowest (kcal/mol) |
| --- | --- | --- |
| 1 | differs in other angles | 0.00 |
| 2 | differs in other angles | 0.15 |
| 3 | differs in other angles | 0.85 |
| 4 | differs in other angles | 2.55 |

F[C@H]1CC[C@H]2CCCN[C@@H]2C1:

| conformer | shape | energy above the lowest (kcal/mol) |
| --- | --- | --- |
| 1 | F1 on C2 axial; C6 on C5 equatorial; N9 on C10 equatorial; C4 on C5 equatorial; C11 on C10 equatorial | 0.00 |
| 2 | differs in other angles | 5.72 |
| 3 | differs in other angles | 6.45 |

F[C@H]1CC[C@H]2OCC[C@H]2[C@@H]1C(F)(F)F:

| conformer | shape | energy above the lowest (kcal/mol) |
| --- | --- | --- |
| 1 | C9-C10-C11-F12 -67°; F1 on C2 equatorial; O6 on C5 axial; C8 on C9 equatorial; C11 on C10 equatorial | 0.00 |
| 2 | C9-C10-C11-F12 -179°; F1 on C2 axial; O6 on C5 equatorial; C8 on C9 axial; C11 on C10 axial | 0.71 |
| 3 | C9-C10-C11-F12 -47° | 3.05 |

F[C@H]1CC[C@H]2OCC[C@@H]2[C@@H]1C(F)(F)F:

| conformer | shape | energy above the lowest (kcal/mol) |
| --- | --- | --- |
| 1 | C9-C10-C11-F12 -175°; F1 on C2 axial; O6 on C5 equatorial; C8 on C9 equatorial; C11 on C10 axial | 0.00 |
| 2 | C9-C10-C11-F12 65° | 4.01 |

FC(F)[C@]12CC[C@H]1CC[C@@H]2CCC[C@@H]1CCC[C@H](F)C1:

| conformer | shape | energy above the lowest (kcal/mol) |
| --- | --- | --- |
| 1 | F1-C2-C4-C5 50°; C9-C10-C11-C12 64°; C10-C11-C12-C13 173°; C11-C12-C13-C14 59°; C12-C13-C14-C15 -179°; C13 on C14 equatorial; F19 on C18 equatorial | 0.00 |
| 2 | F1-C2-C4-C5 -58°; C9-C10-C11-C12 61°; C10-C11-C12-C13 57°; C11-C12-C13-C14 55°; C12-C13-C14-C15 -179°; C13 on C14 equatorial; F19 on C18 equatorial | 0.47 |
| 3 | F1-C2-C4-C5 173°; C9-C10-C11-C12 167°; C10-C11-C12-C13 -170°; C11-C12-C13-C14 -62°; C12-C13-C14-C15 -64°; C13 on C14 equatorial; F19 on C18 equatorial | 0.66 |
| 4 | F1-C2-C4-C5 168°; C9-C10-C11-C12 62°; C10-C11-C12-C13 174°; C11-C12-C13-C14 57°; C12-C13-C14-C15 -180°; C13 on C14 equatorial; F19 on C18 equatorial | 1.42 |
| 5 | F1-C2-C4-C5 50°; C9-C10-C11-C12 62°; C10-C11-C12-C13 63°; C11-C12-C13-C14 -92°; C12-C13-C14-C15 -66°; C13 on C14 equatorial; F19 on C18 equatorial | 1.73 |

FC(F)OC[C@H]1CCC[C@H](F)C1:

| conformer | shape | energy above the lowest (kcal/mol) |
| --- | --- | --- |
| 1 | F1-C2-O4-C5 -59°; C2-O4-C5-C6 180°; O4-C5-C6-C7 -63°; C5 on C6 equatorial; F11 on C10 axial | 0.00 |
| 2 | F1-C2-O4-C5 60°; C2-O4-C5-C6 -178°; O4-C5-C6-C7 62°; C5 on C6 equatorial; F11 on C10 axial | 0.15 |
| 3 | F1-C2-O4-C5 56°; C2-O4-C5-C6 -105°; O4-C5-C6-C7 179°; C5 on C6 equatorial; F11 on C10 axial | 0.88 |
| 4 | F1-C2-O4-C5 69°; C2-O4-C5-C6 172°; O4-C5-C6-C7 61°; C5 on C6 equatorial; F11 on C10 axial | 1.65 |
| 5 | F1-C2-O4-C5 -85°; C2-O4-C5-C6 76°; O4-C5-C6-C7 55°; C5 on C6 equatorial; F11 on C10 axial | 2.35 |